Computed enthalpies of homolysis (isolated molecules, 298.15 K, ±0.5 kcal/mol)

COS(=O)(=O)OCCC(=O)O:

bond: radicals formed | enthalpy of homolysis (kcal/mol)
O-S: methoxy radical (C[O]) + O=C(O)CCO[S](=O)=O | 86.5
O-S: CO[S](=O)=O + [O]CCC(=O)O | 86.7
C-C: [CH2]OS(=O)(=O)OC + [CH2]C(=O)O | 89.3
C-O: methyl radical ([CH3]) + [O]S(=O)(=O)OCCC(=O)O | 89.8
C-O: COS([O])(=O)=O + [CH2]CC(=O)O | 90.8
C-C: [CH2]COS(=O)(=O)OC + O=[C]O | 95.3
C-H: COS(=O)(=O)OC[CH]C(=O)O + hydrogen atom ([H]) | 98.0
C-H: COS(=O)(=O)O[CH]CC(=O)O + hydrogen atom ([H]) | 100.7
C-H: [CH2]OS(=O)(=O)OCCC(=O)O + hydrogen atom ([H]) | 102.7
C-O: COS(=O)(=O)OCC[C]=O + hydroxyl radical ([OH]) | 110.8
O-H: COS(=O)(=O)OCCC([O])=O + hydrogen atom ([H]) | 111.3

COS(=O)(=O)OCCF:

O-S: methoxy radical (C[O]) + O=[S](=O)OCCF | 85.4
O-S: CO[S](=O)=O + [O]CCF | 85.7
C-O: methyl radical ([CH3]) + [O]S(=O)(=O)OCCF | 88.9
C-O: COS([O])(=O)=O + [CH2]CF | 89.5
C-C: [CH2]OS(=O)(=O)OC + [CH2]F | 93.1
C-H: COS(=O)(=O)O[CH]CF + hydrogen atom ([H]) | 99.4
C-H: COS(=O)(=O)OC[CH]F + hydrogen atom ([H]) | 99.8
C-H: [CH2]OS(=O)(=O)OCCF + hydrogen atom ([H]) | 102.3
C-F: [CH2]COS(=O)(=O)OC + fluorine atom ([F]) | 113.2

COS(=O)(=O)OCCN:

C-O: methyl radical ([CH3]) + NCCOS([O])(=O)=O | 79.9
O-S: methoxy radical (C[O]) + NCCO[S](=O)=O | 83.1
O-S: CO[S](=O)=O + NCC[O] | 85.1
C-C: [CH2]OS(=O)(=O)OC + [CH2]N | 85.2
C-N: [CH2]COS(=O)(=O)OC + amino radical ([NH2]) | 87.6
C-H: COS(=O)(=O)OC[CH]N + hydrogen atom ([H]) | 89.9
C-O: COS([O])(=O)=O + [CH2]CN | 90.7
N-H: COS(=O)(=O)OCC[NH] + hydrogen atom ([H]) | 99.8
C-H: COS(=O)(=O)O[CH]CN + hydrogen atom ([H]) | 99.9
C-H: [CH2]OS(=O)(=O)OCCN + hydrogen atom ([H]) | 101.4

COS(=O)(=O)OCCO:

O-S: methoxy radical (C[O]) + O=[S](=O)OCCO | 84.8
O-S: CO[S](=O)=O + [O]CCO | 85.0
C-O: methyl radical ([CH3]) + [O]S(=O)(=O)OCCO | 88.1
C-C: [CH2]OS(=O)(=O)OC + [CH2]O | 89.5
C-O: COS([O])(=O)=O + [CH2]CO | 90.7
C-H: COS(=O)(=O)OC[CH]O + hydrogen atom ([H]) | 91.8
C-O: [CH2]COS(=O)(=O)OC + hydroxyl radical ([OH]) | 96.2
C-H: COS(=O)(=O)O[CH]CO + hydrogen atom ([H]) | 101.2
C-H: [CH2]OS(=O)(=O)OCCO + hydrogen atom ([H]) | 102.7
O-H: COS(=O)(=O)OCC[O] + hydrogen atom ([H]) | 106.7

COS(=O)(=O)OCCl:

O-S: CO[S](=O)=O + [O]CCl | 80.5
C-Cl: [CH2]OS(=O)(=O)OC + chlorine atom ([Cl]) | 83.6
O-S: methoxy radical (C[O]) + O=[S](=O)OCCl | 85.0
C-O: COS([O])(=O)=O + [CH2]Cl | 85.4
C-O: methyl radical ([CH3]) + [O]S(=O)(=O)OCCl | 90.0
C-H: COS(=O)(=O)O[CH]Cl + hydrogen atom ([H]) | 99.3
C-H: [CH2]OS(=O)(=O)OCCl + hydrogen atom ([H]) | 102.3

COS(=O)(=O)OCF:

O-S: CO[S](=O)=O + [O]CF | 79.2
O-S: methoxy radical (C[O]) + O=[S](=O)OCF | 85.3
C-O: methyl radical ([CH3]) + [O]S(=O)(=O)OCF | 90.1
C-O: COS([O])(=O)=O + [CH2]F | 93.7
C-H: [CH2]OS(=O)(=O)OCF + hydrogen atom ([H]) | 102.3
C-H: COS(=O)(=O)O[CH]F + hydrogen atom ([H]) | 102.7
C-F: [CH2]OS(=O)(=O)OC + fluorine atom ([F]) | 116.7

COS(=O)(=O)OCN:

O-S: methoxy radical (C[O]) + NCO[S](=O)=O | 83.9
O-S: CO[S](=O)=O + NC[O] | 84.3
C-O: methyl radical ([CH3]) + NCOS([O])(=O)=O | 86.2
C-O: COS([O])(=O)=O + [CH2]N | 87.5
C-N: [CH2]OS(=O)(=O)OC + amino radical ([NH2]) | 92.7
C-H: COS(=O)(=O)O[CH]N + hydrogen atom ([H]) | 97.8
C-H: [CH2]OS(=O)(=O)OCN + hydrogen atom ([H]) | 101.5
N-H: COS(=O)(=O)OC[NH] + hydrogen atom ([H]) | 103.7

COS(=O)(=O)OCO:

O-S: CO[S](=O)=O + [O]CO | 83.7
O-S: methoxy radical (C[O]) + O=[S](=O)OCO | 85.1
C-O: methyl radical ([CH3]) + [O]S(=O)(=O)OCO | 89.2
C-O: COS([O])(=O)=O + [CH2]O | 92.9
C-H: [CH2]OS(=O)(=O)OCO + hydrogen atom ([H]) | 101.6
C-H: COS(=O)(=O)O[CH]O + hydrogen atom ([H]) | 102.4
C-O: [CH2]OS(=O)(=O)OC + hydroxyl radical ([OH]) | 102.4
O-H: COS(=O)(=O)OC[O] + hydrogen atom ([H]) | 106.6